Computed forces (±0.009 eV/Å), one bond to hydrogen stretched or pressed. Atoms in the order of the SMILES, hydrogens last

| molecule | bond | relaxed length (Å) | length (Å) | force on H, away from its neighbour (eV/Å) | energy above the relaxed shape (eV) |
| --- | --- | --- | --- | --- | --- |
| C#CCCC(=O)C(=O)CBr | C9–H17 | 1.084 | 1.192 | -2.745 | 0.165 |
| NC1=C[C@@H]1B(O)O | N1–H9 | 1.006 | 1.306 | -5.600 | 1.155 |
| C=CO[C@@H](/C=C/c1ccc(C#N)cc1)OC | C5–H21 | 1.083 | 1.407 | -4.746 | 1.039 |
| N#CCCOP(=O)(O)O | C4–H12 | 1.088 | 1.002 | 3.721 | 0.148 |